**Calculated bond strengths (gas phase, 298.15 K, from a machine-learned potential, ±3 kJ/mol)**

**NCC1CCC(C(F)F)C1=O**

bond: radicals formed; bond dissociation enthalpy (kJ/mol)
- C-C: [CH2]N + O=C1[CH]CCC1C(F)F; 314.5
- C-C: NCC1CC[CH]C1=O + F[CH]F; 361.0
- C-N: amino radical ([NH2]) + [CH2]C1CCC(C(F)F)C1=O; 365.0
- C-H: NC[C]1CCC(C(F)F)C1=O + hydrogen atom ([H]); 373.1
- C-H: N[CH]C1CCC(C(F)F)C1=O + hydrogen atom ([H]); 382.1
- C-H: NCC1CC[C](C(F)F)C1=O + hydrogen atom ([H]); 384.0
- C-H: NCC1[CH]CC(C(F)F)C1=O + hydrogen atom ([H]); 417.6
- N-H: [NH]CC1CCC(C(F)F)C1=O + hydrogen atom ([H]); 419.1
- C-H: NCC1C[CH]C(C(F)F)C1=O + hydrogen atom ([H]); 419.1
- C-H: NCC1CCC([C](F)F)C1=O + hydrogen atom ([H]); 428.2
- C-F: NCC1CCC([CH]F)C1=O + fluorine atom ([F]); 507.4

**NCC1CCC(c2ccc(C(F)(F)F)cc2)C1=O**

- C-C: [CH2]N + O=C1[CH]CCC1c1ccc(C(F)(F)F)cc1; 316.5
- C-H: NCC1CC[C](c2ccc(C(F)(F)F)cc2)C1=O + hydrogen atom ([H]); 334.0
- C-N: amino radical ([NH2]) + [CH2]C1CCC(c2ccc(C(F)(F)F)cc2)C1=O; 363.5
- C-H: NC[C]1CCC(c2ccc(C(F)(F)F)cc2)C1=O + hydrogen atom ([H]); 374.7
- C-H: N[CH]C1CCC(c2ccc(C(F)(F)F)cc2)C1=O + hydrogen atom ([H]); 376.5
- C-C: NCC1CC[CH]C1=O + FC(F)(F)c1cc[c]cc1; 393.3
- C-H: NCC1C[CH]C(c2ccc(C(F)(F)F)cc2)C1=O + hydrogen atom ([H]); 410.3
- C-H: NCC1[CH]CC(c2ccc(C(F)(F)F)cc2)C1=O + hydrogen atom ([H]); 416.1
- N-H: [NH]CC1CCC(c2ccc(C(F)(F)F)cc2)C1=O + hydrogen atom ([H]); 418.7
- C-C: NCC1CCC(c2cc[c]cc2)C1=O + F[C](F)F; 465.1
- C-H: NCC1CCC(c2[c]cc(C(F)(F)F)cc2)C1=O + hydrogen atom ([H]); 469.6
- C-H: NCC1CCC(c2c[c]c(C(F)(F)F)cc2)C1=O + hydrogen atom ([H]); 476.8
- C-F: NCC1CCC(c2ccc([C](F)F)cc2)C1=O + fluorine atom ([F]); 501.4

**NCC1CCC(c2ccc(Cl)cc2)C1=O**

- C-C: [CH2]N + O=C1[CH]CCC1c1ccc(Cl)cc1; 316.3
- C-H: NCC1CC[C](c2ccc(Cl)cc2)C1=O + hydrogen atom ([H]); 330.2
- C-N: amino radical ([NH2]) + [CH2]C1CCC(c2ccc(Cl)cc2)C1=O; 363.2
- C-H: NC[C]1CCC(c2ccc(Cl)cc2)C1=O + hydrogen atom ([H]); 374.6
- C-H: N[CH]C1CCC(c2ccc(Cl)cc2)C1=O + hydrogen atom ([H]); 380.7
- C-C: NCC1CC[CH]C1=O + Clc1cc[c]cc1; 393.5
- C-Cl: NCC1CCC(c2cc[c]cc2)C1=O + chlorine atom ([Cl]); 407.1
- C-H: NCC1C[CH]C(c2ccc(Cl)cc2)C1=O + hydrogen atom ([H]); 409.9
- C-H: NCC1[CH]CC(c2ccc(Cl)cc2)C1=O + hydrogen atom ([H]); 416.0
- N-H: [NH]CC1CCC(c2ccc(Cl)cc2)C1=O + hydrogen atom ([H]); 418.7
- C-H: NCC1CCC(c2[c]cc(Cl)cc2)C1=O + hydrogen atom ([H]); 468.0
- C-H: NCC1CCC(c2c[c]c(Cl)cc2)C1=O + hydrogen atom ([H]); 478.0

**Nc1ccc(C2CCC(C(F)(F)F)C2=O)cc1**

- C-H: Nc1ccc([C]2CCC(C(F)(F)F)C2=O)cc1 + hydrogen atom ([H]); 318.7
- C-C: Nc1ccc(C2CC[CH]C2=O)cc1 + F[C](F)F; 373.6
- N-H: [NH]c1ccc(C2CCC(C(F)(F)F)C2=O)cc1 + hydrogen atom ([H]); 380.5
- C-C: Nc1cc[c]cc1 + O=C1[CH]CCC1C(F)(F)F; 392.7
- C-H: Nc1ccc(C2CC[C](C(F)(F)F)C2=O)cc1 + hydrogen atom ([H]); 394.0
- C-H: Nc1ccc(C2C[CH]C(C(F)(F)F)C2=O)cc1 + hydrogen atom ([H]); 413.8
- C-H: Nc1ccc(C2[CH]CC(C(F)(F)F)C2=O)cc1 + hydrogen atom ([H]); 414.1
- C-N: amino radical ([NH2]) + O=C1C(c2cc[c]cc2)CCC1C(F)(F)F; 437.0
- C-H: Nc1c[c]c(C2CCC(C(F)(F)F)C2=O)cc1 + hydrogen atom ([H]); 466.8
- C-H: Nc1[c]cc(C2CCC(C(F)(F)F)C2=O)cc1 + hydrogen atom ([H]); 473.8
- C-F: Nc1ccc(C2CCC([C](F)F)C2=O)cc1 + fluorine atom ([F]); 529.0

**Nc1ccc(C2CCC(OC(F)(F)F)C2=O)cc1**

- C-H: Nc1ccc([C]2CCC(OC(F)(F)F)C2=O)cc1 + hydrogen atom ([H]); 321.5
- C-O: Nc1ccc(C2CC[CH]C2=O)cc1 + [O]C(F)(F)F; 365.3
- C-H: Nc1ccc(C2CC[C](OC(F)(F)F)C2=O)cc1 + hydrogen atom ([H]); 368.3
- N-H: [NH]c1ccc(C2CCC(OC(F)(F)F)C2=O)cc1 + hydrogen atom ([H]); 381.0
- C-C: Nc1cc[c]cc1 + O=C1[CH]CCC1OC(F)(F)F; 393.4
- C-H: Nc1ccc(C2[CH]CC(OC(F)(F)F)C2=O)cc1 + hydrogen atom ([H]); 411.2
- C-O: Nc1ccc(C2CCC([O])C2=O)cc1 + F[C](F)F; 412.7
- C-H: Nc1ccc(C2C[CH]C(OC(F)(F)F)C2=O)cc1 + hydrogen atom ([H]); 418.2
- C-N: amino radical ([NH2]) + O=C1C(OC(F)(F)F)CCC1c1cc[c]cc1; 437.8
- C-H: Nc1c[c]c(C2CCC(OC(F)(F)F)C2=O)cc1 + hydrogen atom ([H]); 467.0
- C-H: Nc1[c]cc(C2CCC(OC(F)(F)F)C2=O)cc1 + hydrogen atom ([H]); 474.0
- C-F: Nc1ccc(C2CCC(O[C](F)F)C2=O)cc1 + fluorine atom ([F]); 533.7

**O=C(O)C1CCCC1=O**

- C-C: O=[C]O + O=C1[CH]CCC1; 349.5
- C-H: O=C(O)[C]1CCCC1=O + hydrogen atom ([H]); 362.7
- C-H: O=C(O)C1CC[CH]C1=O + hydrogen atom ([H]); 380.8
- C-H: O=C(O)C1C[CH]CC1=O + hydrogen atom ([H]); 413.6
- C-H: O=C(O)C1[CH]CCC1=O + hydrogen atom ([H]); 421.1
- C-O: O=[C]C1CCCC1=O + hydroxyl radical ([OH]); 462.9
- O-H: [O]C(=O)C1CCCC1=O + hydrogen atom ([H]); 465.3